Computed positions (Å) and forces (kcal/mol/Å, ±0.2), one bond to hydrogen stretched or pressed. Atoms in the order of the SMILES, hydrogens last

| molecule | bond | relaxed length (Å) | length (Å) | force on H, away from its neighbour (kcal/mol/Å) | energy above the relaxed shape (kcal/mol) |
| --- | --- | --- | --- | --- | --- |
| NC(=O)[C@@H](O)/C=C\[C@H]1CO1 | C6–H15 | 1.084 | 0.953 | 152.1 | 8.7 |
| O=C=C(S)CCCl | C6–H12 | 1.087 | 1.196 | -61.5 | 3.7 |
| CCC[C@@H](C=O)[N+](=O)[O-] | C1–H10 | 1.089 | 1.198 | -60.6 | 3.6 |
| ClCCOCOCCc1ccccc1 | C7–H22 | 1.092 | 1.310 | -88.5 | 11.8 |
| COC(=O)COCO | C1–H11 | 1.083 | 1.408 | -108.2 | 23.7 |
| O=C(O)Cc1ccc(OC(F)(F)F)cc1 | C4–H17 | 1.086 | 0.957 | 147.8 | 8.4 |
| CC(=O)C[C@@H]1CCC=C[C@H]1Cl | C7–H21 | 1.093 | 0.962 | 143.3 | 8.2 |
| OOC/C=C/Oc1ccccc1 | C12–H22 | 1.080 | 1.404 | -111.4 | 24.3 |

NC(=O)[C@@H](O)/C=C\[C@H]1CO1

N1: at (1.434, 1.485, -0.424); force (0.0, 0.2, 0.0)
C2: at (1.442, 0.554, -1.390); force (-0.1, -0.5, -0.1)
O3: at (2.315, 0.439, -2.236); force (-0.2, 0.2, 0.1)
C4: at (0.256, -0.422, -1.392); force (-2.5, 2.7, 0.2)
O5: at (0.320, -1.186, -2.567); force (0.3, -0.7, 0.3)
C6: at (0.311, -1.330, -0.196); force (-100.1, 106.0, 8.7)
C7: at (-0.468, -1.257, 0.883); force (-2.8, 2.7, 0.3)
C8: at (-1.523, -0.233, 1.096); force (-0.1, 0.0, 0.5)
C9: at (-1.458, 0.686, 2.232); force (-0.2, -0.3, -0.3)
O10: at (-1.161, 1.150, 0.909); force (0.2, -0.2, 0.1)
H11: at (2.174, 2.162, -0.406); force (0.0, -0.1, 0.0)
H12: at (0.644, 1.562, 0.199); force (0.0, 0.0, -0.1)
H13: at (-0.666, 0.164, -1.382); force (0.4, 0.2, -0.3)
H14: at (1.158, -0.928, -2.983); force (0.1, 0.1, 0.0)
H15: at (0.967, -2.019, -0.258); force (104.4, -110.2, -9.6)
H16: at (-0.353, -1.991, 1.671); force (0.2, -0.4, -0.1)
H17: at (-2.509, -0.459, 0.701); force (0.3, 0.0, 0.1)
H18: at (-2.369, 1.087, 2.654); force (0.1, 0.1, 0.1)
H19: at (-0.603, 0.629, 2.893); force (0.0, 0.2, 0.0)

O=C=C(S)CCCl

O1: at (0.871, 0.298, -3.053); force (-0.3, -0.1, 0.3)
C2: at (0.290, 0.135, -2.062); force (0.4, 0.0, -0.4)
C3: at (-0.388, -0.064, -0.948); force (-0.5, 0.4, -0.4)
S4: at (-1.944, 0.756, -0.881); force (0.2, -0.2, -0.2)
C5: at (0.149, -0.880, 0.193); force (-2.0, 1.1, 0.7)
C6: at (0.350, -0.065, 1.455); force (-47.5, 26.3, 15.7)
Cl7: at (1.543, 1.238, 1.205); force (-1.1, -0.8, 0.2)
H8: at (-1.550, 1.883, -0.266); force (0.0, 0.1, 0.1)
H9: at (1.092, -1.344, -0.097); force (0.7, 0.2, 0.2)
H10: at (-0.555, -1.682, 0.427); force (-0.1, 0.0, 0.2)
H11: at (0.722, -0.685, 2.266); force (-1.7, 1.0, 0.8)
H12: at (-0.670, 0.460, 1.793); force (52.0, -28.1, -17.2)

CCC[C@@H](C=O)[N+](=O)[O-]

C1: at (1.203, -1.336, 1.860); force (-23.1, 27.0, 40.0)
C2: at (1.077, -0.549, 0.564); force (-0.8, 1.5, 2.0)
C3: at (-0.379, -0.335, 0.180); force (-0.3, 0.2, -0.8)
C4: at (-0.543, 0.427, -1.131); force (0.8, -0.3, -0.2)
C5: at (-2.014, 0.603, -1.463); force (0.5, 1.1, 0.4)
O6: at (-2.660, -0.312, -1.898); force (-0.7, -0.9, -0.4)
N7: at (0.090, 1.776, -1.008); force (-1.1, -0.5, 0.4)
O8: at (1.014, 2.045, -1.757); force (0.6, 0.2, -0.2)
O9: at (-0.376, 2.521, -0.157); force (0.2, 0.0, -0.2)
H10: at (0.680, -0.753, 2.767); force (26.3, -29.9, -45.7)
H11: at (2.247, -1.494, 2.121); force (-0.9, 1.3, 1.8)
H12: at (0.728, -2.313, 1.770); force (-1.4, 0.8, 1.7)
H13: at (1.573, 0.418, 0.675); force (0.0, -0.2, -0.1)
H14: at (1.591, -1.072, -0.245); force (0.0, -0.4, 0.6)
H15: at (-0.883, -1.293, 0.041); force (0.0, -0.1, 0.0)
H16: at (-0.907, 0.204, 0.968); force (0.2, 0.1, 0.4)
H17: at (-0.035, -0.072, -1.952); force (-0.3, 0.2, 0.2)
H18: at (-2.452, 1.591, -1.252); force (0.1, -0.2, 0.0)

ClCCOCOCCc1ccccc1

Cl1: at (-3.088, -3.137, -0.043); force (0.0, 0.1, 0.0)
C2: at (-1.834, -2.008, 0.543); force (0.0, -0.5, -0.2)
C3: at (-1.854, -0.707, -0.206); force (0.1, -0.2, -0.2)
O4: at (-1.440, -0.947, -1.539); force (-1.4, 1.0, 0.5)
C5: at (-1.401, 0.217, -2.309); force (-1.1, -2.2, -1.7)
O6: at (-0.415, 1.116, -1.888); force (6.7, -5.2, 0.6)
C7: at (0.904, 0.636, -2.111); force (-1.2, -72.6, 9.0)
C8: at (1.823, 1.274, -1.085); force (-0.2, -5.6, 0.4)
C9: at (1.463, 0.846, 0.312); force (-0.4, 0.5, 0.8)
C10: at (0.778, 1.701, 1.172); force (-0.2, 0.1, 0.2)
C11: at (0.384, 1.272, 2.437); force (-0.1, 0.8, -0.1)
C12: at (0.670, -0.021, 2.857); force (0.1, -0.5, 0.0)
C13: at (1.360, -0.882, 2.007); force (-0.2, 0.9, 0.1)
C14: at (1.752, -0.448, 0.747); force (0.7, -0.5, -0.2)
H15: at (-0.876, -2.503, 0.420); force (-0.1, 0.1, 0.1)
H16: at (-2.025, -1.838, 1.599); force (0.1, 0.1, 0.1)
H17: at (-2.860, -0.274, -0.199); force (-0.1, 0.2, 0.1)
H18: at (-1.168, -0.015, 0.290); force (0.1, 0.1, -0.1)
H19: at (-2.343, 0.763, -2.241); force (-0.2, 0.1, 0.2)
H20: at (-1.219, -0.116, -3.333); force (-0.1, 0.2, 0.4)
H21: at (1.218, 0.891, -3.128); force (-0.6, -4.5, 0.3)
H22: at (0.930, -0.667, -1.978); force (-1.1, 88.0, -9.5)
H23: at (1.757, 2.359, -1.174); force (-0.8, 0.3, -0.5)
H24: at (2.849, 0.985, -1.317); force (-0.2, 0.0, -0.2)
H25: at (0.538, 2.703, 0.843); force (0.1, -0.2, 0.1)
H26: at (-0.147, 1.949, 3.092); force (0.1, -0.2, -0.3)
H27: at (0.367, -0.355, 3.839); force (0.0, 0.0, 0.0)
H28: at (1.594, -1.887, 2.328); force (0.2, -0.4, 0.1)
H29: at (2.287, -1.123, 0.090); force (-0.2, 0.1, 0.0)

COC(=O)COCO

C1: at (-1.572, -2.309, -0.770); force (-39.2, -21.8, -76.8)
O2: at (-0.699, -1.243, -1.169); force (-5.5, -5.3, -4.0)
C3: at (-0.031, -0.662, -0.166); force (0.3, 1.2, 0.6)
O4: at (-0.116, -0.996, 0.986); force (-0.3, -1.1, 1.0)
C5: at (0.837, 0.456, -0.714); force (0.0, -0.3, -0.2)
O6: at (1.669, 1.015, 0.261); force (-0.2, -0.5, -0.3)
C7: at (1.093, 2.107, 0.933); force (-0.4, 0.7, 0.5)
O8: at (-0.153, 1.811, 1.484); force (0.2, 0.0, -0.2)
H9: at (-0.994, -3.134, -0.361); force (-2.1, -2.0, -5.9)
H10: at (-2.275, -1.957, -0.021); force (-4.1, -0.5, -5.2)
H11: at (-2.243, -2.704, -1.943); force (51.1, 29.8, 90.6)
H12: at (0.179, 1.199, -1.173); force (-0.1, 0.1, -0.1)
H13: at (1.467, 0.034, -1.495); force (0.1, 0.0, -0.1)
H14: at (0.923, 2.938, 0.244); force (-0.1, -0.1, 0.0)
H15: at (1.828, 2.385, 1.688); force (0.2, -0.2, -0.1)
H16: at (-0.069, 0.969, 1.947); force (-0.1, 0.0, 0.1)

O=C(O)Cc1ccc(OC(F)(F)F)cc1

O1: at (-3.837, 0.144, -0.497); force (-0.7, -0.3, -0.7)
C2: at (-3.088, 1.084, -0.462); force (-0.1, -3.0, 1.3)
O3: at (-2.955, 1.952, -1.484); force (0.8, 0.8, 0.7)
C4: at (-2.163, 1.417, 0.680); force (-14.9, -139.8, -10.3)
C5: at (-0.818, 0.768, 0.449); force (-0.7, -1.9, 0.0)
C6: at (0.283, 1.522, 0.051); force (-1.2, 1.2, 0.1)
C7: at (1.509, 0.918, -0.184); force (0.7, -0.1, -0.2)
C8: at (1.633, -0.454, -0.025); force (0.2, 0.2, 0.2)
O9: at (2.909, -0.941, -0.297); force (-0.2, -0.5, 0.1)
C10: at (3.201, -2.238, -0.092); force (-0.3, 0.2, -0.2)
F11: at (3.007, -2.615, 1.172); force (0.0, 0.0, -0.1)
F12: at (4.476, -2.405, -0.385); force (0.1, 0.0, 0.1)
F13: at (2.484, -3.056, -0.864); force (0.2, 0.3, 0.1)
C14: at (0.553, -1.232, 0.366); force (-0.1, -0.5, -0.1)
C15: at (-0.667, -0.607, 0.599); force (0.6, -0.8, -0.1)
H16: at (-3.538, 1.638, -2.186); force (-0.4, -0.1, -0.3)
H17: at (-2.064, 2.367, 0.745); force (16.0, 146.6, 9.9)
H18: at (-2.619, 1.037, 1.591); force (-0.1, -2.1, -0.5)
H19: at (0.184, 2.592, -0.079); force (0.2, -0.5, -0.1)
H20: at (2.371, 1.492, -0.489); force (-0.3, -0.1, 0.1)
H21: at (0.639, -2.299, 0.490); force (-0.1, 0.2, 0.0)
H22: at (-1.517, -1.208, 0.895); force (0.0, 0.1, 0.0)

CC(=O)C[C@@H]1CCC=C[C@H]1Cl

C1: at (3.214, -0.474, -1.759); force (-0.1, 0.6, 0.7)
C2: at (1.952, 0.191, -1.271); force (0.4, -0.1, -0.4)
O3: at (1.820, 1.395, -1.284); force (-0.2, 0.3, 0.1)
C4: at (0.857, -0.735, -0.787); force (0.2, -0.7, -0.5)
C5: at (-0.337, -0.017, -0.187); force (0.4, 0.6, 0.1)
C6: at (-0.013, 0.596, 1.175); force (-0.9, -0.3, -2.7)
C7: at (-1.167, 1.458, 1.666); force (-18.5, -33.9, -130.1)
C8: at (-2.478, 0.747, 1.522); force (-0.4, -1.7, -2.7)
C9: at (-2.638, -0.349, 0.777); force (-1.1, 0.7, 0.4)
C10: at (-1.525, -0.954, -0.019); force (0.3, -1.0, 0.4)
Cl11: at (-2.172, -1.430, -1.639); force (0.0, 0.0, -0.2)
H12: at (3.914, 0.278, -2.111); force (0.0, 0.0, -0.1)
H13: at (3.666, -1.051, -0.952); force (0.0, 0.0, 0.1)
H14: at (2.981, -1.171, -2.563); force (-0.2, -0.5, -0.4)
H15: at (0.550, -1.338, -1.648); force (0.1, 0.1, 0.2)
H16: at (1.290, -1.439, -0.068); force (0.0, 0.0, 0.0)
H17: at (-0.638, 0.787, -0.863); force (0.2, -0.1, 0.3)
H18: at (0.898, 1.186, 1.099); force (0.1, 0.1, -0.1)
H19: at (0.170, -0.210, 1.892); force (0.2, -0.4, 0.5)
H20: at (-1.196, 2.395, 1.102); force (-0.4, -0.4, -2.9)
H21: at (-1.034, 1.706, 2.586); force (19.9, 36.1, 137.2)
H22: at (-3.331, 1.141, 2.060); force (-0.2, 0.1, 0.2)
H23: at (-3.598, -0.844, 0.722); force (0.4, -0.1, 0.1)
H24: at (-1.207, -1.901, 0.423); force (-0.2, 0.6, -0.3)

OOC/C=C/Oc1ccccc1

O1: at (-2.536, 2.822, 0.746); force (-0.2, -0.1, 0.2)
O2: at (-2.205, 3.016, 2.140); force (0.0, -0.2, -0.1)
C3: at (-1.723, 1.764, 2.627); force (0.5, 0.6, 0.3)
C4: at (-0.389, 1.409, 2.067); force (-0.3, -0.5, -0.4)
C5: at (-0.246, 0.368, 1.250); force (-0.1, 0.5, 0.0)
O6: at (0.975, -0.012, 0.782); force (-0.7, 0.0, -1.1)
C7: at (1.005, -0.722, -0.396); force (5.7, 2.0, 10.0)
C8: at (0.026, -0.603, -1.375); force (0.1, -1.1, -1.8)
C9: at (0.148, -1.346, -2.546); force (-0.3, -0.3, -0.9)
C10: at (1.239, -2.182, -2.745); force (-1.8, 1.7, 0.7)
C11: at (2.222, -2.274, -1.763); force (6.3, -1.6, 4.4)
C12: at (2.108, -1.548, -0.586); force (67.9, -7.2, 67.3)
H13: at (-1.715, 3.099, 0.323); force (0.2, 0.0, -0.1)
H14: at (-2.460, 0.989, 2.416); force (-0.1, -0.2, 0.1)
H15: at (-1.677, 1.929, 3.704); force (-0.1, -0.1, -0.1)
H16: at (0.468, 2.020, 2.321); force (0.1, 0.0, 0.0)
H17: at (-1.079, -0.263, 0.961); force (-0.2, -0.1, 0.1)
H18: at (-0.810, 0.068, -1.240); force (0.7, -0.2, 0.5)
H19: at (-0.613, -1.257, -3.309); force (0.2, 0.0, 0.2)
H20: at (1.327, -2.751, -3.659); force (0.5, -0.1, 0.3)
H21: at (3.077, -2.916, -1.912); force (-0.3, -0.1, -0.1)
H22: at (3.080, -1.626, 0.424); force (-77.8, 6.8, -79.5)